Computed interaction energies (gas phase, molecules kept rigid in the shapes that they have in contact, zero with the same shapes far apart, ±0.4 kJ/mol)

**CC[C@@H](C)F and CN(C)C, C···C**

distance (Å): interaction energy (kJ/mol)
- 3.19: -6
- 3.39: -14
- 3.59: -16
- 3.79: -15
- 3.99: -13
- 4.29: -9
- 4.59: -7
- 5.09: -4
- 5.59: -2
- 6.59: -1
- 7.59: 0
- 9.59: 0

**C#C[C@@H](C)C#N and CBr, C···Br**

- 3.21: -12
- 3.41: -19
- 3.61: -20
- 3.81: -19
- 4.01: -17
- 4.31: -14
- 4.61: -11
- 5.11: -7
- 5.61: -5
- 6.61: -2
- 7.61: -1
- 9.61: -1

**C=C(C)C#N and CCl, C···Cl**

- 3.12: -9
- 3.32: -15
- 3.52: -17
- 3.72: -16
- 3.92: -14
- 4.22: -11
- 4.52: -9
- 5.02: -6
- 5.52: -4
- 6.52: -2
- 7.52: -1
- 9.52: -1